**Computed proton affinities (isolated molecules, 298.15 K, ±0.02 eV)**

**CC(=O)NC=CC(=O)CC(=O)O**

| ion formed | atom | proton affinity (eV) |
| --- | --- | --- |
| CC(=O)NC=CC(=[OH+])CC(=O)O | O | 9.326 |
| CC(=[OH+])NC=CC(=O)CC(=O)O | O | 9.056 |

**CC(=O)NC=CC(=O)CC1CC1**

| ion formed | atom | proton affinity (eV) |
| --- | --- | --- |
| CC(=O)NC=CC(=[OH+])CC1CC1 | O | 9.350 |
| CC(=[OH+])NC=CC(=O)CC1CC1 | O | 9.161 |

**CC(=O)NCC(=O)C=CCF**

| ion formed | atom | proton affinity (eV) |
| --- | --- | --- |
| CC(=[OH+])NCC(=O)C=CCF | O | 9.412 |

**CC(=O)NCC(=O)C=Cc1ccc(C)cc1**

| ion formed | atom | proton affinity (eV) |
| --- | --- | --- |
| CC(=O)NCC(=[OH+])C=Cc1ccc(C)cc1 | O | 9.733 |
| CC(=[OH+])NCC(=O)C=Cc1ccc(C)cc1 | O | 9.719 |

**CC(=O)NCC(=O)C=Cc1ccc(Cl)cc1**

| ion formed | atom | proton affinity (eV) |
| --- | --- | --- |
| CC(=[OH+])NCC(=O)C=Cc1ccc(Cl)cc1 | O | 9.583 |
| CC(=O)NCC(=[OH+])C=Cc1ccc(Cl)cc1 | O | 9.514 |

**CC(=O)OC=CC(=O)C[SiH3]**

| ion formed | atom | proton affinity (eV) |
| --- | --- | --- |
| CC(=O)OC=CC(=[OH+])C[SiH3] | O | 9.200 |

**CC(=O)OCC(=O)C=CS(C)(=O)=O**

| ion formed | atom | proton affinity (eV) |
| --- | --- | --- |
| CC(=[OH+])OCC(=O)C=CS(C)(=O)=O | O | 8.612 |
| CC(=O)OCC(=[OH+])C=CS(C)(=O)=O | O | 8.611 |
| CC(=O)[OH+]CC(=O)C=CS(C)(=O)=O | O | 8.222 |

**CC(C)(C)C=CC(=O)COC(F)(F)F**

| ion formed | atom | proton affinity (eV) |
| --- | --- | --- |
| CC(C)(C)C=CC(=[OH+])COC(F)(F)F | O | 8.847 |